## Enthalpies of homolysis, calculated (isolated molecules, 298.15 K, some bonds left out, ±2 kJ/mol)

### NC(CO)CC1CC1

| bond | radicals formed | enthalpy of homolysis (kJ/mol) |
| --- | --- | --- |
| C-N | [NH2] (amino radical) + OC[CH]CC1CC1 | 371.3 |
| C-C | N[CH]CC1CC1 + [CH2]O | 342.3 |
| C-O | [CH2]C(N)CC1CC1 + [OH] (hydroxyl radical) | 405.6 |
| C-C | N[CH]CO + [CH2]C1CC1 | 340.7 |
| C-C | [CH2]C(N)CO + [CH]1CC1 | 412.2 |
| N-H | [NH]C(CO)CC1CC1 + [H] (hydrogen atom) | 420.7 |
| C-H | N[C](CO)CC1CC1 + [H] (hydrogen atom) | 387.6 |
| C-H | NC([CH]O)CC1CC1 + [H] (hydrogen atom) | 392.4 |
| O-H | NC(C[O])CC1CC1 + [H] (hydrogen atom) | 444.5 |
| C-H | NC([CH]C1CC1)CO + [H] (hydrogen atom) | 406.4 |
| C-H | NC(CO)C[C]1CC1 + [H] (hydrogen atom) | 444.4 |
| C-H | NC(CO)CC1[CH]C1 + [H] (hydrogen atom) | 454.9 |

### O=[N+]([O-])C1CCC(C2CC2)C1

| bond | radicals formed | enthalpy of homolysis (kJ/mol) |
| --- | --- | --- |
| C-C | O=[N+]([O-])C1C[CH]CC1 + [CH]1CC1 | 404.4 |
| C-H | O=[N+]([O-])[C]1CCC(C2CC2)C1 + [H] (hydrogen atom) | 386.0 |
| C-H | O=[N+]([O-])C1[CH]CC(C2CC2)C1 + [H] (hydrogen atom) | 406.8 |
| C-H | O=[N+]([O-])C1C[CH]C(C2CC2)C1 + [H] (hydrogen atom) | 408.8 |
| C-H | O=[N+]([O-])C1CC[C](C2CC2)C1 + [H] (hydrogen atom) | 392.2 |
| C-H | O=[N+]([O-])C1CCC([C]2CC2)C1 + [H] (hydrogen atom) | 446.3 |
| C-H | O=[N+]([O-])C1CCC(C2[CH]C2)C1 + [H] (hydrogen atom) | 455.7 |
| C-H | O=[N+]([O-])C1[CH]C(C2CC2)CC1 + [H] (hydrogen atom) | 407.4 |
| C-N | O=[N+][O-] + [CH]1CCC(C2CC2)C1 | 256.5 |

### COCC=C=CO

| bond | radicals formed | enthalpy of homolysis (kJ/mol) |
| --- | --- | --- |
| C-O | [CH3] (methyl radical) + [O]CC=C=CO | 349.9 |
| C-O | C[O] (methoxy radical) + [CH2]C=C=CO | 298.4 |
| C-C | [CH2]OC + [CH]=C=CO | 303.9 |
| C-O | [CH]=C=CCOC + [OH] (hydroxyl radical) | 351.9 |
| C-H | [CH2]OCC=C=CO + [H] (hydrogen atom) | 403.5 |
| C-H | CO[CH]C=C=CO + [H] (hydrogen atom) | 342.4 |
| C-H | COC[C]=C=CO + [H] (hydrogen atom) | 359.9 |
| C-H | COCC=C=[C]O + [H] (hydrogen atom) | 403.2 |
| O-H | COCC=C=C[O] + [H] (hydrogen atom) | 353.0 |

### CCc1coc(S(C)(=O)=O)n1

| bond | radicals formed | enthalpy of homolysis (kJ/mol) |
| --- | --- | --- |
| C-C | [CH3] (methyl radical) + [CH2]c1coc(S(C)(=O)=O)n1 | 333.4 |
| C-C | [CH2]C (ethyl radical) + CS(=O)(=O)c1n[c]co1 | 467.7 |
| C-S | CCc1co[c]n1 + C[S](=O)=O | 337.8 |
| C-S | CCc1coc([S](=O)=O)n1 + [CH3] (methyl radical) | 318.1 |
| C-H | [CH2]Cc1coc(S(C)(=O)=O)n1 + [H] (hydrogen atom) | 428.1 |
| C-H | C[CH]c1coc(S(C)(=O)=O)n1 + [H] (hydrogen atom) | 372.0 |
| C-H | CCc1[c]oc(S(C)(=O)=O)n1 + [H] (hydrogen atom) | 510.8 |
| C-H | [CH2]S(=O)(=O)c1nc(CC)co1 + [H] (hydrogen atom) | 439.8 |

### C=CCc1cc(C2CC2)n[nH]1

| bond | radicals formed | enthalpy of homolysis (kJ/mol) |
| --- | --- | --- |
| C-C | [CH]=C (vinyl radical) + [CH2]c1cc(C2CC2)n[nH]1 | 369.4 |
| C-C | [CH2]C=C (allyl radical) + [c]1cc(C2CC2)n[nH]1 | 402.3 |
| C-C | C=CCc1c[c]n[nH]1 + [CH]1CC1 | 494.6 |
| C-H | [CH]=CCc1cc(C2CC2)n[nH]1 + [H] (hydrogen atom) | 465.9 |
| C-H | C=[C]Cc1cc(C2CC2)n[nH]1 + [H] (hydrogen atom) | 455.1 |
| C-H | C=C[CH]c1cc(C2CC2)n[nH]1 + [H] (hydrogen atom) | 337.5 |
| C-H | C=CCc1[c]c(C2CC2)n[nH]1 + [H] (hydrogen atom) | 502.7 |
| C-H | C=CCc1cc([C]2CC2)n[nH]1 + [H] (hydrogen atom) | 422.6 |
| C-H | C=CCc1cc(C2[CH]C2)n[nH]1 + [H] (hydrogen atom) | 454.0 |
| N-H | C=CCC1=CC(C2CC2)=N[N]1 + [H] (hydrogen atom) | 422.4 |

### CSN1CCCC1

| bond | radicals formed | enthalpy of homolysis (kJ/mol) |
| --- | --- | --- |
| C-S | [CH3] (methyl radical) + [S]N1CCCC1 | 229.0 |
| N-S | C[S] + C1CC[N]C1 | 241.0 |
| C-H | [CH2]SN1CCCC1 + [H] (hydrogen atom) | 392.2 |
| C-H | CSN1[CH]CCC1 + [H] (hydrogen atom) | 380.3 |
| C-H | CSN1C[CH]CC1 + [H] (hydrogen atom) | 403.7 |

### CC(N)C(=O)OCC(=O)O

| bond | radicals formed | enthalpy of homolysis (kJ/mol) |
| --- | --- | --- |
| C-C | [CH3] (methyl radical) + N[CH]C(=O)OCC(=O)O | 298.5 |
| C-N | C[CH]C(=O)OCC(=O)O + [NH2] (amino radical) | 338.9 |
| C-C | C[CH]N + O=[C]OCC(=O)O | 370.7 |
| C-O | CC(N)[C]=O + [O]CC(=O)O | 421.2 |
| C-C | [CH2]OC(=O)C(C)N + O=[C]O | 377.5 |
| C-O | CC(N)C(=O)OC[C]=O + [OH] (hydroxyl radical) | 457.7 |
| C-H | [CH2]C(N)C(=O)OCC(=O)O + [H] (hydrogen atom) | 432.8 |
| C-H | C[C](N)C(=O)OCC(=O)O + [H] (hydrogen atom) | 332.5 |
| N-H | CC([NH])C(=O)OCC(=O)O + [H] (hydrogen atom) | 424.0 |
| C-H | CC(N)C(=O)O[CH]C(=O)O + [H] (hydrogen atom) | 389.9 |
| O-H | CC(N)C(=O)OCC([O])=O + [H] (hydrogen atom) | 466.5 |